**Calculated geometry (gas phase, Å, at the energy minimum)**

44
C11H23BN4O4S
B 0.234 0.911 1.528
C 1.801 -1.314 -0.607
H 0.178 -0.577 -1.719
H 3.654 -1.715 0.418
C 2.428 -1.658 -1.960
H 3.215 -2.403 -1.849
H 2.533 -0.744 1.370
H -3.248 3.276 0.661
C 2.909 -0.922 0.366
H -3.716 -0.348 0.175
C -3.482 0.459 0.871
N 1.812 -3.778 -0.138
H 0.840 2.830 -2.239
C -0.951 2.049 -1.306
C -2.366 2.652 0.816
H -2.879 -1.114 2.082
H 1.642 1.908 2.387
S -0.921 3.355 -0.038
H -4.403 1.010 1.066
O -0.498 0.976 2.667
H 0.754 -2.394 0.975
H 1.745 1.536 -0.531
H -3.682 0.039 2.894
N 1.375 1.035 -1.330
H 3.400 -0.014 0.020
O 1.628 -4.515 -1.097
C 1.013 -2.520 -0.072
O 1.485 1.470 1.547
H 0.130 -2.710 -0.678
N -2.578 1.346 0.215
H 1.686 -2.053 -2.654
H -0.734 -0.813 0.611
C -1.447 0.830 -0.530
H -1.384 0.566 2.577
H 2.860 -0.756 -2.386
H 0.181 1.384 -2.980
H -1.706 2.317 -2.046
O 2.616 -3.983 0.759
N -3.007 -0.114 2.157
H -2.130 2.615 1.882
H -1.847 0.100 -1.245
C 0.396 1.859 -2.019
C 0.751 -0.197 -0.859
C -0.291 0.119 0.239

Structure: CC(C)(C[N+](=O)[O-])[C@@H]1NC[C@@H]2SCN(CN)[C@@H]2[C@@H]1B(O)O

44
C11H23BN4O4S
C -3.041 -2.001 0.407
H 2.841 0.905 0.938
O -0.395 -2.093 -2.560
N 1.487 2.354 0.345
C -0.854 -2.902 -0.410
C -0.791 2.222 -0.253
H 1.280 -1.218 -1.736
O 2.213 -1.390 1.278
H 0.001 -2.165 2.047
H 0.371 0.325 1.571
N -1.174 -2.748 -1.863
O 1.914 -1.341 -1.023
H -1.147 2.289 0.775
H 0.229 -2.890 -0.348
H 2.928 -1.967 0.995
S -0.334 3.894 -0.786
H 3.211 1.617 -0.643
C -1.080 -2.206 1.918
N -1.657 0.065 -1.093
H -1.718 1.848 -2.170
H -3.336 -3.024 0.641
H -3.415 -1.742 -0.578
N 3.817 2.706 1.003
O -2.181 -3.281 -2.284
C 0.318 0.096 0.503
C 2.857 1.834 0.375
H 3.492 2.981 1.920
H -1.233 -3.885 -0.144
C -1.157 -0.376 0.207
H -1.532 -1.505 2.621
H -1.031 -0.219 -1.833
C 1.426 3.576 -0.447
C -1.520 -1.853 0.494
C -1.825 1.520 -1.137
H 3.971 3.545 0.463
B 1.506 -0.916 0.206
H -1.420 -3.207 2.183
H 0.782 1.231 -1.299
H -1.775 0.161 0.934
H 1.844 4.416 0.102
H 1.960 3.465 -1.402
H -2.833 1.778 -0.807
H -3.511 -1.338 1.135
C 0.512 1.438 -0.245

Structure: CC(C)(C[N+](=O)[O-])[C@@H]1NC[C@@H]2SCN(CN)[C@H]2[C@@H]1B(O)O

33
C11H17N3O2
C -1.683 -0.474 -0.260
H -2.685 1.192 -1.196
C -0.335 0.221 -0.065
H -1.055 -2.091 1.061
C 0.839 -0.540 -0.054
H -2.960 1.099 0.552
H -1.903 -0.744 1.884
H 0.798 -1.611 -0.204
C -1.852 -1.359 0.990
C -1.654 -1.321 -1.537
O -4.118 -1.634 1.444
O -3.089 -3.238 0.406
H 3.563 -1.005 1.234
H -1.121 2.219 0.096
H -3.777 -0.019 -0.530
H 3.103 -1.754 -0.287
H 1.915 3.937 0.858
H -1.441 -0.676 -2.389
N 1.085 3.602 0.398
N 4.473 -0.099 -0.386
C 2.162 1.437 0.309
H 5.307 -0.659 -0.277
C -2.843 0.513 -0.359
N -3.121 -2.144 0.952
H -0.891 -2.096 -1.496
H 0.257 4.042 0.764
C 3.324 -0.793 0.189
H -2.614 -1.807 -1.702
C -0.237 1.597 0.113
H 3.132 1.897 0.438
C 1.006 2.212 0.295
C 2.080 0.059 0.137
H 4.334 0.035 -1.380

Structure: CC(C)(C[N+](=O)[O-])c1cc(N)cc(CN)c1